Geometry and vibrations of N#C[C@]1(NN)C[C@H](OC(F)(F)F)C1, C6H8F3N3O (computed, isolated molecules, Å, at the energy minimum)

21
C6H8F3N3O
H -2.0170 1.0617 -2.7370
H -3.1579 0.7014 -1.6071
F 2.7302 1.6924 0.8794
C -0.0691 -1.3732 0.3283
F 3.7456 0.1250 -0.1740
H -0.1238 1.0577 1.4213
C -1.1228 -0.2855 0.0104
C 3.0828 0.4031 0.9543
O 2.0310 -0.4038 1.1441
H 1.4424 -0.2823 -0.8364
H -1.8694 -1.1366 -1.6628
N -1.3895 -0.2759 -1.4169
C -2.3596 -0.3035 0.8035
H -0.0476 -2.2383 -0.3292
N -3.3647 -0.3305 1.3768
C 1.0038 -0.2981 0.1570
F 3.9121 0.2542 1.9693
H -0.1264 -1.6832 1.3690
N -2.1682 0.8677 -1.7585
H -0.0635 1.6645 -0.2617
C -0.0685 0.7834 0.3703

Harmonic vibrations (cm^-1): 28, 48, 72, 113, 157, 170, 172, 269, 273, 305, 341, 396, 432, 450, 485, 525, 577, 595, 634, 650, 688, 762, 829, 848, 894, 909, 953, 979, 1038, 1074, 1088, 1131, 1153, 1188, 1194, 1208, 1238, 1272, 1284, 1300, 1307, 1320, 1333, 1412, 1466, 1483, 1501, 1676, 2276, 3088, 3098, 3128, 3158, 3177, 3454, 3468, 3596
Zero-point energy: 404.7 kJ/mol
Entropy at 298.15 K (vibrations below 60 cm^-1 counted as 60): 462.2 J/(mol K)
Rotational constants (GHz): 1.766, 0.386, 0.363